Computed deprotonation enthalpy by substituent (gas phase, 298.15 K, ±0.5 kcal/mol)

substituent,molecule,product,deprotonation enthalpy (kcal/mol)
mercapto,O=C(O)C(Br)CS,O=C(O)[C-](Br)CS,351.0
4-fluorophenyl,O=C(O)C(Br)Cc1ccc(F)cc1,O=C(O)[C-](Br)Cc1ccc(F)cc1,352.9
silyl,O=C(O)C(Br)C[SiH3],O=C(O)[C-](Br)C[SiH3],354.8
phenyl,O=C(O)C(Br)Cc1ccccc1,O=C(O)[C-](Br)Cc1ccccc1,355.0
aminomethyl,NCCC(Br)C(=O)O,NCC[C-](Br)C(=O)O,358.7
H,CC(Br)C(=O)O,C[C-](Br)C(=O)O,359.8

substituent,molecule,product,deprotonation enthalpy (kcal/mol)
cyano,CN(C)CNCC#N,CN(C)C[N-]CC#N,370.1
carbamoyl,CN(C)CNCC(N)=O,CN(C)C[N-]CC(N)=O,370.7
trifluoromethyl,CN(C)CNCC(F)(F)F,CN(C)C[N-]CC(F)(F)F,373.6
acetamido,CC(=O)NCNCN(C)C,CC(=O)NC[N-]CN(C)C,373.7
formyl,CN(C)CNCC=O,CN(C)C[N-]CC=O,375.8
methoxy,COCNCN(C)C,COC[N-]CN(C)C,378.5
hydroxy,CN(C)CNCO,CN(C)C[N-]CO,378.5
hydroxymethyl,CN(C)CNCCO,CN(C)C[N-]CCO,378.6
acetyl,CC(=O)CNCN(C)C,CC(=O)C[N-]CN(C)C,378.8
phenyl,CN(C)CNCc1ccccc1,CN(C)C[N-]Cc1ccccc1,379.8
methoxycarbonyl,COC(=O)CNCN(C)C,COC(=O)C[N-]CN(C)C,380.5
amino,CN(C)CNCN,CN(C)C[N-]CN,380.5
benzyl,CN(C)CNCCc1ccccc1,CN(C)C[N-]CCc1ccccc1,380.9
dimethylamino,CN(C)CNCN(C)C,CN(C)C[N-]CN(C)C,381.2
ethynyl,C#CCNCN(C)C,C#CC[N-]CN(C)C,381.7
tert-butyl,CN(C)CNCC(C)(C)C,CN(C)C[N-]CC(C)(C)C,381.8
aminomethyl,CN(C)CNCCN,CN(C)C[N-]CCN,382.0
vinyl,C=CCNCN(C)C,C=CC[N-]CN(C)C,382.4
isopropyl,CC(C)CNCN(C)C,CC(C)C[N-]CN(C)C,382.8
ethyl,CCCNCN(C)C,CCC[N-]CN(C)C,384.1
cyclopropyl,CN(C)CNCC1CC1,CN(C)C[N-]CC1CC1,384.9
methyl,CCNCN(C)C,CC[N-]CN(C)C,385.4
H,CNCN(C)C,C[N-]CN(C)C,387.6

substituent,molecule,product,deprotonation enthalpy (kcal/mol)
nitro,COCCC[N+](=O)[O-],COCC[CH-][N+](=O)[O-],354.1
formyl,COCCCC=O,COCC[CH-]C=O,362.0
acetyl,COCCCC(C)=O,COCC[CH-]C(C)=O,364.4
methylsulfonyl,COCCCS(C)(=O)=O,COCC[CH-]S(C)(=O)=O,366.4
carboxy,COCCCC(=O)O,COCC[CH-]C(=O)O,366.5
methoxycarbonyl,COCCCC(=O)OC,COCC[CH-]C(=O)OC,369.6
carbamoyl,COCCCC(N)=O,COCC[CH-]C(N)=O,372.8
cyano,COCCCC#N,COCC[CH-]C#N,373.4
methylsulfinyl,COCCCS(C)=O,COCC[CH-]S(C)=O,375.0